Tautomers (computed, isolated molecules, 298.15 K, ±0.6 kcal/mol)

| tautomer A | tautomer B | ΔH (A to B) (kcal/mol) | ΔG (A to B) (kcal/mol) |
| --- | --- | --- | --- |
| CS(=O)(=O)C1CCC(O)=C(C(F)(F)F)C1 | CS(=O)(=O)C1CCC(=O)C(C(F)(F)F)C1 | -5.8 | -5.5 |
| CS(=O)(=O)C1CC=C(O)C(C(F)(F)F)C1 | CS(=O)(=O)C1CCC(=O)C(C(F)(F)F)C1 | -7.7 | -7.4 |
| CN(C)N=C(O)NC1CCC1 | CN(C)NC(=O)NC1CCC1 | -10.8 | -11.1 |
| CN(C)NC(O)=NC1CCC1 | CN(C)NC(=O)NC1CCC1 | -17.0 | -17.4 |